## Geometry and vibrations of C=C(/C=C/CF)CF, C6H8F2, calculated (gas phase, Å, at the energy minimum)

16
C=C(/C=C/CF)CF C6H8F2
C -1.6994 -1.2930 1.1699
C -0.7803 -0.8695 0.2942
C -0.0792 0.3948 0.4929
C 0.8601 0.9016 -0.3158
C 1.5492 2.1885 -0.0330
F 1.3629 3.0678 -1.0964
C -0.4370 -1.6628 -0.9299
F -1.1693 -2.8316 -0.9896
H -1.9310 -0.7019 2.0445
H -2.2260 -2.2227 1.0246
H -0.3611 0.9518 1.3804
H 1.1671 0.3864 -1.2181
H 1.1509 2.6593 0.8648
H 2.6254 2.0534 0.0761
H 0.6199 -1.9332 -0.9318
H -0.6523 -1.0891 -1.8328

Harmonic vibrations (cm^-1): 64, 86, 127, 153, 192, 288, 350, 371, 465, 539, 613, 718, 842, 870, 933, 976, 994, 1020, 1044, 1052, 1099, 1144, 1256, 1285, 1311, 1323, 1335, 1409, 1441, 1453, 1510, 1516, 1668, 1710, 3046, 3056, 3093, 3111, 3148, 3162, 3172, 3264
Zero-point energy: 336 kJ/mol
Entropy at 298.15 K (vibrations below 60 cm^-1 counted as 60): 386.2 J/(mol K)
Rotational constants (GHz): 4.835, 0.794, 0.708